Reaction energies (calculated, isolated molecules, 298.15 K, from a machine-learned potential, ±3 kJ/mol)

reaction: type | heat of reaction (kJ/mol) | Gibbs energy of reaction (kJ/mol)
- Cc1ccc(C(C=O)CC2CCC2)cc1 + water (O) ⇌ Cc1ccc(C(CC2CCC2)C(O)O)cc1: hydration of the carbonyl group | -31 | 20
- Cc1ccc(C(C=O)CC2CCC2)cc1 + chlorine (ClCl) ⇌ Cc1ccc(C(C=O)C(Cl)C2CCC2)cc1 + hydrogen chloride (Cl): chlorination of a saturated carbon | -128 | -123
- Cc1ccc(C(C=O)CC2CCC2)cc1 + chlorine (ClCl) ⇌ Cc1ccc(C(C=O)CC2CCC2)cc1Cl + hydrogen chloride (Cl): chlorination of the aromatic ring | -125 | -119
- Cc1ccc(C(C=O)CC2CCC2)cc1 + methane (C) ⇌ acetaldehyde (CC=O) + Cc1ccc(CCC2CCC2)cc1: exchange of groups with methane | 16 | 7
- Cc1ccc(C(C=O)CC2CCC2)cc1 + nitric acid (O[N+](=O)[O-]) ⇌ Cc1ccc(C(C=O)CC2CCC2)c([N+](=O)[O-])c1 + water (O): nitration of the aromatic ring with nitric acid | -115 | -107
- Cc1ccc(C(C=O)CC2CCC2)cc1 + chlorine (ClCl) ⇌ O=CC(CC1CCC1)c1ccc(CCl)cc1 + hydrogen chloride (Cl): chlorination of a saturated carbon | -113 | -108
- Cc1ccc(C(C=O)CC2CCC2)cc1 + hydrogen peroxide (OO) ⇌ Cc1ccc(C(CC2CCC2)C(=O)O)cc1 + water (O): oxidation of the C(=O)-H group with hydrogen peroxide | -368 | -361
- Cc1ccc(C(C=O)CC2CCC2)cc1 + hydrogen cyanide (C#N) ⇌ Cc1ccc(C(CC2CCC2)C(O)C#N)cc1: addition of hydrogen cyanide to the carbonyl group | -62 | -13
- N#CC(C=O)CF + hydrogen peroxide (OO) ⇌ N#CC(CF)C(=O)O + water (O): oxidation of the C(=O)-H group with hydrogen peroxide | -366 | -359
- N#CC(C=O)CF + chlorine (ClCl) ⇌ N#CC(C=O)C(F)Cl + hydrogen chloride (Cl): chlorination of a saturated carbon | -118 | -116
- N#CC(C=O)CF + methane (C) ⇌ formaldehyde (C=O) + CC(C#N)CF: exchange of groups with methane | 20 | 17
- N#CC(C=O)CF + water (O) ⇌ NC(=O)C(C=O)CF: addition of water to the C≡N bond | -96 | -46
- N#CC(C=O)CF + chlorine (ClCl) ⇌ N#CC(Cl)(C=O)CF + hydrogen chloride (Cl): chlorination of a saturated carbon | -95 | -91
- N#CC(C=O)CF + hydrogen cyanide (C#N) ⇌ N#CC(O)C(C#N)CF: addition of hydrogen cyanide to the carbonyl group | -62 | -14
- N#CC(C=O)CF + water (O) ⇌ N#CC(CF)C(O)O: hydration of the carbonyl group | -48 | 2
- N#CC(C=O)CF + hydrogen ([H][H]) ⇌ N#CC(CO)CF: hydrogenation of the C=O bond | -94 | -55
- N#CC(C=O)COC(F)(F)F + methylamine (CN) ⇌ CN=CC(C#N)COC(F)(F)F + water (O): imine formation with methylamine | -31 | -25
- N#CC(C=O)COC(F)(F)F + methane (C) ⇌ acetaldehyde (CC=O) + N#CCCOC(F)(F)F: exchange of groups with methane | -8 | -18
- N#CC(C=O)COC(F)(F)F + hydrogen peroxide (OO) ⇌ N#CC(COC(F)(F)F)C(=O)O + water (O): oxidation of the C(=O)-H group with hydrogen peroxide | -366 | -359
- N#CC(C=O)COC(F)(F)F + hydrogen ([H][H]) ⇌ N#CC(CO)COC(F)(F)F: hydrogenation of the C=O bond | -91 | -53
- N#CC(C=O)COC(F)(F)F + methanol (CO) ⇌ COC(O)C(C#N)COC(F)(F)F: addition of methanol to the carbonyl group | -67 | -12
- N#CC(C=O)COC(F)(F)F + hydrogen cyanide (C#N) ⇌ N#CC(O)C(C#N)COC(F)(F)F: addition of hydrogen cyanide to the carbonyl group | -58 | -8
- N#CC(C=O)COC(F)(F)F + hydroxylamine (NO) ⇌ N#CC(C=NO)COC(F)(F)F + water (O): oxime formation | -60 | -52
- N#CC(C=O)COC(F)(F)F + methane (C) ⇌ CCOC(F)(F)F + N#CCC=O: exchange of groups with methane | -3 | -14
- N#CCC(C=O)CC1CC1 + methane (C) ⇌ formaldehyde (C=O) + CC(CC#N)CC1CC1: exchange of groups with methane | 42 | 37
- N#CCC(C=O)CC1CC1 + hydrogen ([H][H]) ⇌ CCCCC(C=O)CC#N: opening of the three-membered ring with hydrogen | -146 | -114
- N#CCC(C=O)CC1CC1 + methanol (CO) ⇌ COC(O)C(CC#N)CC1CC1: addition of methanol to the carbonyl group | -53 | 2
- N#CCC(C=O)CC1CC1 + chlorine (ClCl) ⇌ N#CCC(C=O)C(Cl)C1CC1 + hydrogen chloride (Cl): chlorination of a saturated carbon | -123 | -120
- N#CCC(C=O)CC1CC1 + hydrogen ([H][H]) ⇌ CC(C)CC(C=O)CC#N: opening of the three-membered ring with hydrogen | -151 | -118
- N#CCC(C=O)CC1CC1 + water (O) ⇌ N#CCC(CC1CC1)C(O)O: hydration of the carbonyl group | -29 | 20
- N#CCC(C=O)CC1CC1 + methane (C) ⇌ CC(C=O)CC#N + methylcyclopropane (CC1CC1): exchange of groups with methane | 15 | 5
- N#CCC(C=O)CC1CC1 + hydrogen cyanide (C#N) ⇌ N#CCC(CC1CC1)C(O)C#N: addition of hydrogen cyanide to the carbonyl group | -54 | -8
- N#CCC(C=O)COC(F)(F)F + methanol (CO) ⇌ COC(O)C(CC#N)COC(F)(F)F: addition of methanol to the carbonyl group | -60 | -4
- N#CCC(C=O)COC(F)(F)F + hydrogen cyanide (C#N) ⇌ N#CCC(COC(F)(F)F)C(O)C#N: addition of hydrogen cyanide to the carbonyl group | -55 | -8
- N#CCC(C=O)COC(F)(F)F + hydrogen peroxide (OO) ⇌ N#CCC(COC(F)(F)F)C(=O)O + water (O): oxidation of the C(=O)-H group with hydrogen peroxide | -366 | -360
- N#CCC(C=O)COC(F)(F)F + hydroxylamine (NO) ⇌ N#CCC(C=NO)COC(F)(F)F + water (O): oxime formation | -56 | -49
- N#CCC(C=O)COC(F)(F)F + chlorine (ClCl) ⇌ N#CCC(C=O)C(Cl)OC(F)(F)F + hydrogen chloride (Cl): chlorination of a saturated carbon | -109 | -107
- N#CCC(C=O)COC(F)(F)F + hydrogen ([H][H]) ⇌ N#CCC(CO)COC(F)(F)F: hydrogenation of the C=O bond | -82 | -46
- N#CCC(C=O)COC(F)(F)F + methylamine (CN) ⇌ CN=CC(CC#N)COC(F)(F)F + water (O): imine formation with methylamine | -25 | -19
- N#CCC(C=O)COC(F)(F)F + chlorine (ClCl) ⇌ N#CC(Cl)C(C=O)COC(F)(F)F + hydrogen chloride (Cl): chlorination of a saturated carbon | -89 | -87
- N#CCC(C=O)Cc1ccccc1 + chlorine (ClCl) ⇌ N#CCC(C=O)C(Cl)c1ccccc1 + hydrogen chloride (Cl): chlorination of a saturated carbon | -114 | -112
- N#CCC(C=O)Cc1ccccc1 + hydrogen peroxide (OO) ⇌ N#CCC(Cc1ccccc1)C(=O)O + water (O): oxidation of the C(=O)-H group with hydrogen peroxide | -370 | -363
- N#CCC(C=O)Cc1ccccc1 + chlorine (ClCl) ⇌ N#CCC(Cl)(C=O)Cc1ccccc1 + hydrogen chloride (Cl): chlorination of a saturated carbon | -122 | -118
- N#CCC(C=O)Cc1ccccc1 + water (O) ⇌ N#CCC(Cc1ccccc1)C(O)O: hydration of the carbonyl group | -33 | 16
- N#CCC(C=O)Cc1ccccc1 + hydrogen ([H][H]) ⇌ N#CCC(CO)Cc1ccccc1: hydrogenation of the C=O bond | -79 | -43
- N#CCC(C=O)Cc1ccccc1 + nitric acid (O[N+](=O)[O-]) ⇌ N#CCC(C=O)Cc1ccc([N+](=O)[O-])cc1 + water (O): nitration of the aromatic ring with nitric acid | -124 | -118
- N#CCC(C=O)Cc1ccccc1 + chlorine (ClCl) ⇌ N#CCC(C=O)Cc1ccc(Cl)cc1 + hydrogen chloride (Cl): chlorination of the aromatic ring | -122 | -119
- N#CCC(C=O)Cc1ccccc1 + water (O) ⇌ NC(=O)CC(C=O)Cc1ccccc1: addition of water to the C≡N bond | -78 | -28
- N#CCCC(C=O)Cc1ccccc1 + methane (C) ⇌ acetonitrile (CC#N) + CCC(C=O)Cc1ccccc1: exchange of groups with methane | 13 | 6
- N#CCCC(C=O)Cc1ccccc1 + water (O) ⇌ NC(=O)CCC(C=O)Cc1ccccc1: addition of water to the C≡N bond | -74 | -25
- N#CCCC(C=O)Cc1ccccc1 + hydrogen cyanide (C#N) ⇌ N#CCCC(Cc1ccccc1)C(O)C#N: addition of hydrogen cyanide to the carbonyl group | -52 | -4
- N#CCCC(C=O)Cc1ccccc1 + chlorine (ClCl) ⇌ N#CCCC(C=O)Cc1cccc(Cl)c1 + hydrogen chloride (Cl): chlorination of the aromatic ring | -120 | -117
- N#CCCC(C=O)Cc1ccccc1 + chlorine (ClCl) ⇌ N#CCCC(C=O)C(Cl)c1ccccc1 + hydrogen chloride (Cl): chlorination of a saturated carbon | -117 | -114
- N#CCCC(C=O)Cc1ccccc1 + methylamine (CN) ⇌ CN=CC(CCC#N)Cc1ccccc1 + water (O): imine formation with methylamine | -23 | -17
- N#CCCC(C=O)Cc1ccccc1 + water (O) ⇌ N#CCCC(Cc1ccccc1)C(O)O: hydration of the carbonyl group | -27 | 22
- N#CCCC(C=O)Cc1ccccc1 + methanol (CO) ⇌ COC(O)C(CCC#N)Cc1ccccc1: addition of methanol to the carbonyl group | -47 | 9
- N#CCCC([SiH3])C=O + water (O) ⇌ NC(=O)CCC([SiH3])C=O: addition of water to the C≡N bond | -79 | -32
- N#CCCC([SiH3])C=O + chlorine (ClCl) ⇌ N#CCC(Cl)C([SiH3])C=O + hydrogen chloride (Cl): chlorination of a saturated carbon | -123 | -118
- N#CCCC([SiH3])C=O + water (O) ⇌ N#CCCC([SiH3])C(O)O: hydration of the carbonyl group | -27 | 24
- N#CCCC([SiH3])C=O + methane (C) ⇌ CC([SiH3])C=O + CCC#N: exchange of groups with methane | 10 | 1
- N#CCCC([SiH3])C=O + hydrogen cyanide (C#N) ⇌ N#CCCC([SiH3])C(O)C#N: addition of hydrogen cyanide to the carbonyl group | -43 | 4
- N#CCCC([SiH3])C=O + methanol (CO) ⇌ COC(O)C([SiH3])CCC#N: addition of methanol to the carbonyl group | -40 | 15
- N#CCCC([SiH3])C=O + hydrogen ([H][H]) ⇌ N#CCCC([SiH3])CO: hydrogenation of the C=O bond | -66 | -27
- N#CCCC([SiH3])C=O + methane (C) ⇌ hydrogen cyanide (C#N) + CCCC([SiH3])C=O: exchange of groups with methane | 39 | 37